# Deprotonation enthalpies of COC(=O)C1(CN)CC1, computed (gas phase, 298.15 K, machine-learned potential, ±2 kJ/mol)

| ion formed | atom | deprotonation enthalpy (kJ/mol) |
| --- | --- | --- |
| COC(=O)C1(C[NH-])CC1 | N | 1635 |